Calculated bond dissociation enthalpy by substituent (isolated molecules, 298.15 K, machine-learned potential, ±0.5 kcal/mol):

substituent,molecule,product,bond dissociation enthalpy (kcal/mol)
formyl,CC(C)CC(C)CC=O,CC(C)CC(C)[CH]C=O + [H],90.5
dimethylamino,CC(C)CC(C)CN(C)C,CC(C)CC(C)[CH]N(C)C + [H],91.9
acetamido,CC(=O)NCC(C)CC(C)C,CC(=O)N[CH]C(C)CC(C)C + [H],94.8
methoxy,COCC(C)CC(C)C,CO[CH]C(C)CC(C)C + [H],95.3
cyclopropyl,CC(C)CC(C)CC1CC1,CC(C)CC(C)[CH]C1CC1 + [H],96.5
nitro,CC(C)CC(C)C[N+](=O)[O-],CC(C)CC(C)[CH][N+](=O)[O-] + [H],96.6
benzyl,CC(C)CC(C)CCc1ccccc1,CC(C)CC(C)[CH]Cc1ccccc1 + [H],97.8
ethyl,CCCC(C)CC(C)C,CC[CH]C(C)CC(C)C + [H],98.8
hydroxymethyl,CC(C)CC(C)CCO,CC(C)CC(C)[CH]CO + [H],98.9
isopropyl,CC(C)CC(C)CC(C)C,CC(C)[CH]C(C)CC(C)C + [H],99.4
trifluoromethyl,CC(C)CC(C)CC(F)(F)F,CC(C)CC(C)[CH]C(F)(F)F + [H],100.8
H,CC(C)CC(C)C,[CH2]C(C)CC(C)C + [H],101.8

substituent,molecule,product,bond dissociation enthalpy (kcal/mol)
isopropyl,CC(C)CC(O)[SiH3],CC(C)CC([O])[SiH3] + [H],95.7
H,CC(O)[SiH3],CC([O])[SiH3] + [H],96.3
4-fluorophenyl,OC([SiH3])Cc1ccc(F)cc1,[O]C([SiH3])Cc1ccc(F)cc1 + [H],97.2
ethynyl,C#CCC(O)[SiH3],C#CCC([O])[SiH3] + [H],98.0
acetyl,CC(=O)CC(O)[SiH3],CC(=O)CC([O])[SiH3] + [H],98.6
chloro,OC([SiH3])CCl,[O]C([SiH3])CCl + [H],99.3
bromo,OC([SiH3])CBr,[O]C([SiH3])CBr + [H],99.5